## Bond dissociation enthalpies of CC1COC(N[N+](=O)[O-])C1 (calculated, isolated molecules, 298.15 K, machine-learned potential, ±2 kJ/mol)

bond: radicals formed, bond dissociation enthalpy (kJ/mol)
C-C: methyl radical ([CH3]) + O=[N+]([O-])NC1C[CH]CO1, 370
C-N: CC1C[CH]OC1 + [NH][N+](=O)[O-], 377
C-H: [CH2]C1COC(N[N+](=O)[O-])C1 + hydrogen atom ([H]), 425
C-H: C[C]1COC(N[N+](=O)[O-])C1 + hydrogen atom ([H]), 407
C-H: CC1[CH]OC(N[N+](=O)[O-])C1 + hydrogen atom ([H]), 397
C-H: CC1CO[C](N[N+](=O)[O-])C1 + hydrogen atom ([H]), 390
N-H: CC1COC([N][N+](=O)[O-])C1 + hydrogen atom ([H]), 425
C-H: CC1[CH]C(N[N+](=O)[O-])OC1 + hydrogen atom ([H]), 416
N-N: CC1COC([NH])C1 + O=[N+][O-], 209